# Calculated enthalpies of homolysis (gas phase, 298.15 K, some bonds left out, machine-learned potential, ±0.5 kcal/mol)

## N#Cc1ccc(S)cc1

bond: radicals formed, enthalpy of homolysis (kcal/mol)
C-C: [C]#N + Sc1cc[c]cc1, 134.4
C-H: N#Cc1[c]cc(S)cc1 + [H] (hydrogen atom), 114.5
C-H: N#Cc1c[c]c(S)cc1 + [H] (hydrogen atom), 113.5
C-S: N#Cc1cc[c]cc1 + [SH] (sulfanyl radical), 88.1
S-H: N#Cc1ccc([S])cc1 + [H] (hydrogen atom), 81.9

## CO[N+](=O)[O-] (methyl nitrate)

C-H: [CH2]O[N+](=O)[O-] + [H] (hydrogen atom), 100.2
C-O: [CH3] (methyl radical) + [O][N+](=O)[O-], 81.4
N-O: C[O] (methoxy radical) + O=[N+][O-], 41.8

## OB(O)Cc1cnno1

B-O: [OH] (hydroxyl radical) + O[B]Cc1cnno1, 151.5
C-H: OB(O)Cc1[c]nno1 + [H] (hydrogen atom), 122.2
O-H: [O]B(O)Cc1cnno1 + [H] (hydrogen atom), 118.0
C-B: O[B]O + [CH2]c1cnno1, 95.1
C-H: OB(O)[CH]c1cnno1 + [H] (hydrogen atom), 86.0

## C=CCC(N)(O)C#CC

C-C: [C]#CC(N)(O)CC=C + [CH3] (methyl radical), 125.8
C-C: C=CC[C](N)O + [C]#CC, 117.1
C-H: [CH]=CCC(N)(O)C#CC + [H] (hydrogen atom), 111.6
C-H: C=[C]CC(N)(O)C#CC + [H] (hydrogen atom), 108.4
O-H: C=CCC(N)([O])C#CC + [H] (hydrogen atom), 106.1
C-C: [CH]=C (vinyl radical) + [CH2]C(N)(O)C#CC, 103.5
N-H: C=CCC([NH])(O)C#CC + [H] (hydrogen atom), 102.6
C-H: [CH2]C#CC(N)(O)CC=C + [H] (hydrogen atom), 91.2
C-H: C=C[CH]C(N)(O)C#CC + [H] (hydrogen atom), 89.9
C-O: C=CC[C](N)C#CC + [OH] (hydroxyl radical), 82.5
C-N: C=CC[C](O)C#CC + [NH2] (amino radical), 77.4
C-C: [CH2]C=C (allyl radical) + CC#C[C](N)O, 62.2